Reaction energies (computed, isolated molecules, 298.15 K, machine-learned potential, ±0.8 kcal/mol)

reaction: type | reaction enthalpy (kcal/mol)
O=C(O)C1CCCC2CSCCC2N1 + methanol, CO -> COC(=O)C1CCCC2CSCCC2N1 + water, O: esterification with methanol | -3.5
O=C(O)C1CCCCC(CCc2ncccn2)C1 + methylamine, CN -> CNC(=O)C1CCCCC(CCc2ncccn2)C1 + water, O: condensation of the acid with methylamine | -8.4
O=C(O)C1CCCCC2CCCOC21 + chlorine, ClCl -> O=C(O)C1C(Cl)CCCC2CCCOC21 + hydrogen chloride, Cl: chlorination of a saturated carbon | -27.9
O=C(O)C1CCCCCC2NCCC21F + methanol, CO -> COC(=O)C1CCCCCC2NCCC21F + water, O: esterification with methanol | -4.3
O=C(O)C1CCCCCNC1 + chlorine, ClCl -> O=C(O)C1CCCC(Cl)CNC1 + hydrogen chloride, Cl: chlorination of a saturated carbon | -33.9
O=C(O)C1CCCN1 -> pyrrolidine, C1CCNC1 + carbon dioxide, O=C=O: loss of carbon dioxide | -2.3